**Computed conformers (gas phase, atoms numbered as in the SMILES, hydrogens last, machine-learned potential, ±0.1 kcal/mol)**

**C#CCC/C(=N\Cc1ccc(F)cc1)OC**

conformer: shape, ΔE (kcal/mol)
1: C2-C3-C4-C5 -179°; C3-C4-C5-N6 102°; C5-N6-C7-C8 -75°; N6-C7-C8-C9 -50°; C4-C5-O15-C16 177°, 0.00
2: C2-C3-C4-C5 62°; C3-C4-C5-N6 -125°; C5-N6-C7-C8 89°; N6-C7-C8-C9 45°; C4-C5-O15-C16 -179°, 0.47
3: C2-C3-C4-C5 -64°; C3-C4-C5-N6 112°; C5-N6-C7-C8 81°; N6-C7-C8-C9 28°; C4-C5-O15-C16 178°, 0.58
4: C2-C3-C4-C5 -179°; C3-C4-C5-N6 94°; C5-N6-C7-C8 85°; N6-C7-C8-C9 36°; C4-C5-O15-C16 177°, 1.06

**C#CCC/C(=N/Cc1ccccc1)OC**

1: C2-C3-C4-C5 180°; C3-C4-C5-N6 0°; C5-N6-C7-C8 179°; N6-C7-C8-C9 16°; C4-C5-O14-C15 0°, 0.00
2: C2-C3-C4-C5 180°; C3-C4-C5-N6 0°; C5-N6-C7-C8 78°; N6-C7-C8-C9 -131°; C4-C5-O14-C15 6°, 0.37
3: C2-C3-C4-C5 -71°; C3-C4-C5-N6 -9°; C5-N6-C7-C8 -170°; N6-C7-C8-C9 25°; C4-C5-O14-C15 -6°, 0.75
4: C2-C3-C4-C5 72°; C3-C4-C5-N6 13°; C5-N6-C7-C8 78°; N6-C7-C8-C9 43°; C4-C5-O14-C15 6°, 1.14

**C#CCC/N=C(/CC(F)(F)F)OC**

1: C2-C3-C4-N5 65°; C3-C4-N5-C6 -105°; N5-C6-C7-C8 103°; C6-C7-C8-F9 -178°; N5-C6-O12-C13 147°, 0.00
2: C2-C3-C4-N5 -179°; C3-C4-N5-C6 -173°; N5-C6-C7-C8 94°; C6-C7-C8-F9 -61°; N5-C6-O12-C13 164°, 0.07
3: C2-C3-C4-N5 176°; C3-C4-N5-C6 85°; N5-C6-C7-C8 95°; C6-C7-C8-F9 179°; N5-C6-O12-C13 160°, 0.31
4: C2-C3-C4-N5 67°; C3-C4-N5-C6 -160°; N5-C6-C7-C8 95°; C6-C7-C8-F9 179°; N5-C6-O12-C13 161°, 0.57

**C#CCC/N=C(\CC(F)(F)F)OC**

1: C2-C3-C4-N5 -68°; C3-C4-N5-C6 108°; N5-C6-C7-C8 90°; C6-C7-C8-F9 179°; N5-C6-O12-C13 -1°, 0.00
2: C2-C3-C4-N5 178°; C3-C4-N5-C6 139°; N5-C6-C7-C8 85°; C6-C7-C8-F9 58°; N5-C6-O12-C13 -2°, 1.04
3: C2-C3-C4-N5 178°; C3-C4-N5-C6 174°; N5-C6-C7-C8 -97°; C6-C7-C8-F9 -62°; N5-C6-O12-C13 3°, 1.29

**C#CCC/N=C(\CCC(=O)O)OC**

1: C2-C3-C4-N5 174°; C3-C4-N5-C6 121°; N5-C6-C7-C8 -124°; C6-C7-C8-C9 68°; C7-C8-C9-O10 10°, 0.00
2: C2-C3-C4-N5 180°; C3-C4-N5-C6 173°; N5-C6-C7-C8 161°; C6-C7-C8-C9 -63°; C7-C8-C9-O10 -12°, 0.27
3: C2-C3-C4-N5 -67°; C3-C4-N5-C6 107°; N5-C6-C7-C8 92°; C6-C7-C8-C9 179°; C7-C8-C9-O10 2°, 0.47
4: C2-C3-C4-N5 -176°; C3-C4-N5-C6 -100°; N5-C6-C7-C8 -94°; C6-C7-C8-C9 -180°; C7-C8-C9-O10 0°, 1.03
5: C2-C3-C4-N5 176°; C3-C4-N5-C6 101°; N5-C6-C7-C8 -169°; C6-C7-C8-C9 178°; C7-C8-C9-O10 -2°, 1.62

**C#CCC/N=C(/CCC)OC**

1: C2-C3-C4-N5 180°; C3-C4-N5-C6 -180°; N5-C6-C7-C8 0°; C6-C7-C8-C9 -180°; N5-C6-O10-C11 179°, 0.00
2: C2-C3-C4-N5 179°; C3-C4-N5-C6 176°; N5-C6-C7-C8 -9°; C6-C7-C8-C9 -73°; N5-C6-O10-C11 -179°, 0.20
3: C2-C3-C4-N5 -65°; C3-C4-N5-C6 165°; N5-C6-C7-C8 9°; C6-C7-C8-C9 71°; N5-C6-O10-C11 -176°, 0.57
4: C2-C3-C4-N5 180°; C3-C4-N5-C6 -175°; N5-C6-C7-C8 102°; C6-C7-C8-C9 -63°; N5-C6-O10-C11 161°, 0.79
5: C2-C3-C4-N5 -67°; C3-C4-N5-C6 175°; N5-C6-C7-C8 1°; C6-C7-C8-C9 -180°; N5-C6-O10-C11 -179°, 0.82